Enthalpies of homolysis (calculated, gas phase, 298.15 K, some bonds left out, ±0.6 kcal/mol)

O=C(CO)NCc1ccccc1:

| bond | radicals formed | enthalpy of homolysis (kcal/mol) |
| --- | --- | --- |
| C-H | O=C(CO)N[CH]c1ccccc1 + [H] | 83.1 |
| C-N | [NH]C(=O)CO + [CH2]c1ccccc1 | 84.6 |
| C-H | O=C([CH]O)NCc1ccccc1 + [H] | 84.9 |
| C-C | O=[C]NCc1ccccc1 + [CH2]O | 86.2 |
| C-O | [CH2]C(=O)NCc1ccccc1 + [OH] | 92.0 |
| C-C | [CH2]NC(=O)CO + [c]1ccccc1 | 96.5 |
| C-N | O=[C]CO + [NH]Cc1ccccc1 | 99.5 |
| O-H | [O]CC(=O)NCc1ccccc1 + [H] | 105.5 |
| N-H | O=C(CO)[N]Cc1ccccc1 + [H] | 108.5 |
| C-H | O=C(CO)NCc1[c]cccc1 + [H] | 112.5 |
| C-H | O=C(CO)NCc1c[c]ccc1 + [H] | 112.7 |
| C-H | O=C(CO)NCc1cc[c]cc1 + [H] | 112.9 |

O=C(COC(F)(F)F)NCOc1ccccc1:

| bond | radicals formed | enthalpy of homolysis (kcal/mol) |
| --- | --- | --- |
| C-O | [CH2]NC(=O)COC(F)(F)F + [O]c1ccccc1 | 63.0 |
| C-C | O=[C]NCOc1ccccc1 + [CH2]OC(F)(F)F | 88.0 |
| C-O | [CH2]C(=O)NCOc1ccccc1 + [O]C(F)(F)F | 93.7 |
| C-H | O=C([CH]OC(F)(F)F)NCOc1ccccc1 + [H] | 94.1 |
| C-H | O=C(COC(F)(F)F)N[CH]Oc1ccccc1 + [H] | 95.2 |
| C-N | [NH]C(=O)COC(F)(F)F + [CH2]Oc1ccccc1 | 100.3 |
| C-N | O=[C]COC(F)(F)F + [NH]COc1ccccc1 | 100.4 |
| C-O | [O]CNC(=O)COC(F)(F)F + [c]1ccccc1 | 102.0 |
| C-O | [O]CC(=O)NCOc1ccccc1 + F[C](F)F | 102.6 |
| N-H | O=C(COC(F)(F)F)[N]COc1ccccc1 + [H] | 112.1 |
| C-H | O=C(COC(F)(F)F)NCOc1c[c]ccc1 + [H] | 112.7 |
| C-H | O=C(COC(F)(F)F)NCOc1cc[c]cc1 + [H] | 113.6 |
| C-H | O=C(COC(F)(F)F)NCOc1[c]cccc1 + [H] | 114.6 |
| C-F | O=C(CO[C](F)F)NCOc1ccccc1 + [F] | 129.7 |

O=C(COP(=O)(O)O)NCCO:

| bond | radicals formed | enthalpy of homolysis (kcal/mol) |
| --- | --- | --- |
| C-C | [CH2]NC(=O)COP(=O)(O)O + [CH2]O | 82.3 |
| C-H | O=C([CH]OP(=O)(O)O)NCCO + [H] | 90.8 |
| C-C | O=[C]NCCO + [CH2]OP(=O)(O)O | 91.1 |
| C-O | [CH2]C(=O)NCCO + [O]P(=O)(O)O | 91.4 |
| C-H | O=C(COP(=O)(O)O)N[CH]CO + [H] | 93.5 |
| C-H | O=C(COP(=O)(O)O)NC[CH]O + [H] | 94.1 |
| C-O | [CH2]CNC(=O)COP(=O)(O)O + [OH] | 95.8 |
| C-N | [NH]C(=O)COP(=O)(O)O + [CH2]CO | 100.2 |
| C-N | O=[C]COP(=O)(O)O + [NH]CCO | 100.5 |
| N-H | O=C(COP(=O)(O)O)[N]CCO + [H] | 104.5 |
| O-H | [O]CCNC(=O)COP(=O)(O)O + [H] | 106.0 |
| O-H | [O]P(=O)(O)OCC(=O)NCCO + [H] | 115.6 |
| O-P | O=C(CO[P](=O)O)NCCO + [OH] | 120.5 |

O=C(COP(=O)(O)O)NCCc1ccccc1:

| bond | radicals formed | enthalpy of homolysis (kcal/mol) |
| --- | --- | --- |
| C-C | [CH2]NC(=O)COP(=O)(O)O + [CH2]c1ccccc1 | 75.5 |
| C-H | O=C(COP(=O)(O)O)NC[CH]c1ccccc1 + [H] | 90.5 |
| C-H | O=C([CH]OP(=O)(O)O)NCCc1ccccc1 + [H] | 92.4 |
| C-C | O=[C]NCCc1ccccc1 + [CH2]OP(=O)(O)O | 93.4 |
| C-O | [CH2]C(=O)NCCc1ccccc1 + [O]P(=O)(O)O | 94.3 |
| C-H | O=C(COP(=O)(O)O)N[CH]Cc1ccccc1 + [H] | 96.6 |
| C-N | [NH]C(=O)COP(=O)(O)O + [CH2]Cc1ccccc1 | 102.7 |
| C-N | O=[C]COP(=O)(O)O + [NH]CCc1ccccc1 | 104.5 |
| C-C | [CH2]CNC(=O)COP(=O)(O)O + [c]1ccccc1 | 106.6 |
| N-H | O=C(COP(=O)(O)O)[N]CCc1ccccc1 + [H] | 109.9 |
| C-H | O=C(COP(=O)(O)O)NCCc1[c]cccc1 + [H] | 112.2 |
| C-H | O=C(COP(=O)(O)O)NCCc1c[c]ccc1 + [H] | 112.5 |
| C-H | O=C(COP(=O)(O)O)NCCc1cc[c]cc1 + [H] | 112.8 |
| O-P | [O]CC(=O)NCCc1ccccc1 + O=[P](O)O | 116.7 |
| O-H | [O]P(=O)(O)OCC(=O)NCCc1ccccc1 + [H] | 119.1 |
| O-P | O=C(CO[P](=O)O)NCCc1ccccc1 + [OH] | 126.0 |

O=C(COP(=O)(O)O)NCS:

| bond | radicals formed | enthalpy of homolysis (kcal/mol) |
| --- | --- | --- |
| C-S | [CH2]NC(=O)COP(=O)(O)O + [SH] | 69.0 |
| S-H | O=C(COP(=O)(O)O)NC[S] + [H] | 88.6 |
| C-O | [CH2]C(=O)NCS + [O]P(=O)(O)O | 91.1 |
| C-C | O=[C]NCS + [CH2]OP(=O)(O)O | 91.3 |
| C-H | O=C([CH]OP(=O)(O)O)NCS + [H] | 92.0 |
| C-N | [NH]C(=O)COP(=O)(O)O + [CH2]S | 92.4 |
| C-H | O=C(COP(=O)(O)O)N[CH]S + [H] | 93.2 |
| C-N | O=[C]COP(=O)(O)O + [NH]CS | 100.2 |
| N-H | O=C(COP(=O)(O)O)[N]CS + [H] | 108.2 |
| O-P | [O]CC(=O)NCS + O=[P](O)O | 114.0 |
| O-H | [O]P(=O)(O)OCC(=O)NCS + [H] | 116.8 |
| O-P | O=C(CO[P](=O)O)NCS + [OH] | 125.7 |

O=C(COS(=O)(=O)O)NCCc1ccccc1:

| bond | radicals formed | enthalpy of homolysis (kcal/mol) |
| --- | --- | --- |
| C-C | [CH2]NC(=O)COS(=O)(=O)O + [CH2]c1ccccc1 | 73.3 |
| O-S | [O]CC(=O)NCCc1ccccc1 + O=[S](=O)O | 86.5 |
| C-O | [CH2]C(=O)NCCc1ccccc1 + [O]S(=O)(=O)O | 89.5 |
| C-H | O=C([CH]OS(=O)(=O)O)NCCc1ccccc1 + [H] | 91.0 |
| C-H | O=C(COS(=O)(=O)O)NC[CH]c1ccccc1 + [H] | 92.4 |
| C-C | O=[C]NCCc1ccccc1 + [CH2]OS(=O)(=O)O | 92.8 |
| C-H | O=C(COS(=O)(=O)O)N[CH]Cc1ccccc1 + [H] | 93.1 |
| O-S | O=C(CO[S](=O)=O)NCCc1ccccc1 + [OH] | 97.7 |
| C-N | [NH]C(=O)COS(=O)(=O)O + [CH2]Cc1ccccc1 | 101.7 |
| C-N | O=[C]COS(=O)(=O)O + [NH]CCc1ccccc1 | 103.7 |
| C-C | [CH2]CNC(=O)COS(=O)(=O)O + [c]1ccccc1 | 104.1 |
| N-H | O=C(COS(=O)(=O)O)[N]CCc1ccccc1 + [H] | 108.7 |
| C-H | O=C(COS(=O)(=O)O)NCCc1[c]cccc1 + [H] | 112.0 |
| C-H | O=C(COS(=O)(=O)O)NCCc1c[c]ccc1 + [H] | 112.9 |
| C-H | O=C(COS(=O)(=O)O)NCCc1cc[c]cc1 + [H] | 113.3 |
| O-H | [O]S(=O)(=O)OCC(=O)NCCc1ccccc1 + [H] | 113.5 |

O=C(CO[N+](=O)[O-])NCBr:

| bond | radicals formed | enthalpy of homolysis (kcal/mol) |
| --- | --- | --- |
| N-O | [O]CC(=O)NCBr + O=[N+][O-] | 37.8 |
| C-Br | [CH2]NC(=O)CO[N+](=O)[O-] + [Br] | 63.4 |
| C-O | [CH2]C(=O)NCBr + [O][N+](=O)[O-] | 75.9 |
| C-C | O=[C]NCBr + [CH2]O[N+](=O)[O-] | 86.3 |
| C-H | O=C(CO[N+](=O)[O-])N[CH]Br + [H] | 95.5 |
| C-N | [NH]C(=O)CO[N+](=O)[O-] + [CH2]Br | 96.4 |
| C-N | O=[C]CO[N+](=O)[O-] + [NH]CBr | 97.4 |
| N-H | O=C(CO[N+](=O)[O-])[N]CBr + [H] | 109.3 |

O=C(CO[N+](=O)[O-])NCc1ccccc1:

| bond | radicals formed | enthalpy of homolysis (kcal/mol) |
| --- | --- | --- |
| N-O | [O]CC(=O)NCc1ccccc1 + O=[N+][O-] | 39.1 |
| C-O | [CH2]C(=O)NCc1ccccc1 + [O][N+](=O)[O-] | 78.1 |
| C-H | O=C(CO[N+](=O)[O-])N[CH]c1ccccc1 + [H] | 83.3 |
| C-N | [NH]C(=O)CO[N+](=O)[O-] + [CH2]c1ccccc1 | 86.1 |
| C-C | O=[C]NCc1ccccc1 + [CH2]O[N+](=O)[O-] | 86.9 |
| C-H | O=C([CH]O[N+](=O)[O-])NCc1ccccc1 + [H] | 94.6 |
| C-C | [CH2]NC(=O)CO[N+](=O)[O-] + [c]1ccccc1 | 97.0 |
| C-N | O=[C]CO[N+](=O)[O-] + [NH]Cc1ccccc1 | 100.0 |
| N-H | O=C(CO[N+](=O)[O-])[N]Cc1ccccc1 + [H] | 109.5 |
| C-H | O=C(CO[N+](=O)[O-])NCc1c[c]ccc1 + [H] | 112.8 |
| C-H | O=C(CO[N+](=O)[O-])NCc1[c]cccc1 + [H] | 112.8 |
| C-H | O=C(CO[N+](=O)[O-])NCc1cc[c]cc1 + [H] | 113.0 |